# Bond strengths, computed (isolated molecules, 298.15 K, ±1.8 kJ/mol)

## Nc1cc(Cc2ccccc2)on1

bond: radicals formed | bond dissociation enthalpy (kJ/mol)
C-N: amino radical, [NH2] + [c]1cc(Cc2ccccc2)on1 | 459
C-C: Nc1c[c]on1 + benzyl radical, [CH2]c1ccccc1 | 414
C-C: [CH2]c1cc(N)no1 + phenyl radical, [c]1ccccc1 | 379
N-H: [NH]c1cc(Cc2ccccc2)on1 + hydrogen atom, [H] | 394
C-H: Nc1[c]c(Cc2ccccc2)on1 + hydrogen atom, [H] | 508
C-H: Nc1cc([CH]c2ccccc2)on1 + hydrogen atom, [H] | 343
C-H: Nc1cc(Cc2[c]cccc2)on1 + hydrogen atom, [H] | 473
C-H: Nc1cc(Cc2c[c]ccc2)on1 + hydrogen atom, [H] | 472
C-H: Nc1cc(Cc2cc[c]cc2)on1 + hydrogen atom, [H] | 473

## Nc1cc(Cl)on1

C-N: amino radical, [NH2] + Clc1c[c]no1 | 461
C-Cl: Nc1c[c]on1 + chlorine atom, [Cl] | 415
N-H: [NH]c1cc(Cl)on1 + hydrogen atom, [H] | 398
C-H: Nc1[c]c(Cl)on1 + hydrogen atom, [H] | 511

## Nc1cc(F)no1

C-N: amino radical, [NH2] + Fc1c[c]on1 | 476
C-F: Nc1c[c]no1 + fluorine atom, [F] | 533
N-H: [NH]c1cc(F)no1 + hydrogen atom, [H] | 369
C-H: Nc1[c]c(F)no1 + hydrogen atom, [H] | 516

## Nc1cc(N)on1

C-N: amino radical, [NH2] + Nc1c[c]no1 | 457
C-N: Nc1c[c]on1 + amino radical, [NH2] | 469
N-H: [NH]c1cc(N)on1 + hydrogen atom, [H] | 393
C-H: Nc1[c]c(N)on1 + hydrogen atom, [H] | 509
N-H: [NH]c1cc(N)no1 + hydrogen atom, [H] | 362

## Nc1cc(S)no1

C-N: amino radical, [NH2] + Sc1c[c]on1 | 472
C-S: Nc1c[c]no1 + sulfanyl radical, [SH] | 383
N-H: [NH]c1cc(S)no1 + hydrogen atom, [H] | 367
C-H: Nc1[c]c(S)no1 + hydrogen atom, [H] | 512
S-H: Nc1cc([S])no1 + hydrogen atom, [H] | 352

## O=C(O)c1cc(C(F)(F)F)no1

C-O: O=[C]c1cc(C(F)(F)F)no1 + hydroxyl radical, [OH] | 461
C-C: O=[C]O + FC(F)(F)c1c[c]on1 | 455
C-C: O=C(O)c1c[c]no1 + F[C](F)F | 460
C-F: O=C(O)c1cc([C](F)F)no1 + fluorine atom, [F] | 501
O-H: [O]C(=O)c1cc(C(F)(F)F)no1 + hydrogen atom, [H] | 471
C-H: O=C(O)c1[c]c(C(F)(F)F)no1 + hydrogen atom, [H] | 517